## Computed enthalpies of isomers of C10H13NO (isolated molecules, 298.15 K, ±0.5 kcal/mol)

isomer: ΔH relative to the lowest isomer listed (kcal/mol)
CC(=O)c1ccc(N(C)C)cc1: 13.5
C=CN(C)COc1ccccc1: 35.2
C#C[C@H](C=C)C[C@@H](C=C)C(N)=O: 61.7
NC/C=C(\O)Cc1ccccc1: 15.7
CCC(=O)Cc1ccc(N)cc1: 2.6
CC(=O)CNc1cccc(C)c1: 6.9
CC(C)(C)c1cnccc1C=O: 18.0
CC(=O)n1ccc2c1CCCC2: 0.0
N#CC/C=C/C=C/C=C\CCO: 48.6
CCC/N=C/Oc1ccccc1: 23.4
C#CCCC(=O)/N=C/C1CCC1: 73.7
CCCNc1cccc(C=O)c1: 11.9